Calculated dissociation curves (gas phase, molecules kept rigid in the shapes that they have in contact, zero with the same shapes far apart, from a machine-learned potential, ±0.1 kcal/mol)

**CCCCC#N and methane (C), C···C**

| distance (Å) | energy (kcal/mol) |
| --- | --- |
| 3.39 | -1.0 |
| 3.59 | -1.6 |
| 3.79 | -1.8 |
| 3.99 | -1.7 |
| 4.19 | -1.5 |
| 4.49 | -1.1 |
| 4.79 | -0.8 |
| 5.29 | -0.5 |
| 5.79 | -0.3 |
| 6.79 | -0.1 |
| 7.79 | -0.1 |
| 9.79 | 0.0 |

**furan (c1ccoc1) and bromine (BrBr), C···Br**

| distance (Å) | energy (kcal/mol) |
| --- | --- |
| 2.65 | -1.7 |
| 2.85 | -3.9 |
| 3.05 | -4.4 |
| 3.25 | -4.1 |
| 3.45 | -3.5 |
| 3.75 | -2.6 |
| 4.05 | -1.9 |
| 4.55 | -1.0 |
| 5.05 | -0.6 |
| 6.05 | -0.2 |
| 7.05 | -0.1 |
| 9.05 | 0.0 |

**N#CCOC=O and dimethyl ether (COC), C···O**

| distance (Å) | energy (kcal/mol) |
| --- | --- |
| 2.52 | -3.1 |
| 2.72 | -5.3 |
| 2.92 | -5.8 |
| 3.12 | -5.5 |
| 3.32 | -4.9 |
| 3.62 | -3.9 |
| 3.92 | -3.0 |
| 4.42 | -2.0 |
| 4.92 | -1.3 |
| 5.92 | -0.6 |
| 6.92 | -0.4 |
| 8.92 | -0.1 |

**CBO and acetylene (C#C), H···C**

| distance (Å) | energy (kcal/mol) |
| --- | --- |
| 1.96 | -1.4 |
| 2.16 | -3.2 |
| 2.36 | -3.6 |
| 2.56 | -3.4 |
| 2.76 | -3.0 |
| 3.06 | -2.2 |
| 3.36 | -1.6 |
| 3.86 | -0.9 |
| 4.36 | -0.6 |
| 5.36 | -0.2 |
| 6.36 | -0.1 |
| 8.36 | 0.0 |

**N=CCS and fluoromethane (CF), N···C**

| distance (Å) | energy (kcal/mol) |
| --- | --- |
| 3.06 | -1.3 |
| 3.26 | -3.2 |
| 3.46 | -3.6 |
| 3.66 | -3.4 |
| 3.86 | -3.0 |
| 4.16 | -2.3 |
| 4.46 | -1.8 |
| 4.96 | -1.1 |
| 5.46 | -0.7 |
| 6.46 | -0.4 |
| 7.46 | -0.2 |
| 9.46 | -0.1 |

**toluene (Cc1ccccc1) and cyclopentane (C1CCCC1), C···C**

| distance (Å) | energy (kcal/mol) |
| --- | --- |
| 3.39 | -2.2 |
| 3.59 | -3.8 |
| 3.79 | -4.1 |
| 3.99 | -3.9 |
| 4.19 | -3.4 |
| 4.49 | -2.7 |
| 4.79 | -2.0 |
| 5.29 | -1.2 |
| 5.79 | -0.7 |
| 6.79 | -0.3 |
| 7.79 | -0.1 |
| 9.79 | 0.0 |